**Calculated conformers (isolated molecules, atoms numbered as in the SMILES, hydrogens last, ±0.004 eV)**

c1ccc2c(c1)CC[C@H]1CNCC[C@@H]21:

| conformer | shape | relative energy (eV) |
| --- | --- | --- |
| 1 | C8 on C9 axial; C4 on C14 equatorial | 0.000 |
| 2 | C8 on C9 equatorial; C4 on C14 axial | 0.043 |
| 3 | C8 on C9 equatorial; C4 on C14 axial | 0.110 |
| 4 | differs in other angles | 0.194 |
| 5 | differs in other angles | 0.281 |

Oc1ccc(CCc2nsc3ncccc23)c2nnsc12:

| conformer | shape | relative energy (eV) |
| --- | --- | --- |
| 1 | H22-O1-C2-C3 -1°; C4-C5-C6-C7 104°; C5-C6-C7-C8 -50°; C6-C7-C8-N9 -76° | 0.000 |
| 2 | H22-O1-C2-C3 0°; C4-C5-C6-C7 -105°; C5-C6-C7-C8 -169°; C6-C7-C8-N9 -102° | 0.054 |
| 3 | H22-O1-C2-C3 179°; C4-C5-C6-C7 103°; C5-C6-C7-C8 -51°; C6-C7-C8-N9 -76° | 0.063 |